**Calculated reaction thermochemistry (isolated molecules, 298.15 K, ±4 kJ/mol)**

reaction: heat of reaction (kJ/mol)
CC(C)(CC(F)(F)F)c1ccccc1CC1CCC1C(F)F + O[N+](=O)[O-] (nitric acid) ⇌ CC(C)(CC(F)(F)F)c1c(CC2CCC2C(F)F)cccc1[N+](=O)[O-] + O (water): -77.6
CC(C)(CC(F)(F)F)c1ccccc1CC1CCC1C(F)F + ClCl (chlorine) ⇌ CC(C)(CC(F)(F)F)c1ccc(Cl)cc1CC1CCC1C(F)F + Cl (hydrogen chloride): -114.1
CC(C)(CC(F)(F)F)c1ccccc1CC1CCC1C(F)F + ClCl (chlorine) ⇌ CC(C)(CC(F)(F)F)c1ccccc1CC1C(Cl)CC1C(F)F + Cl (hydrogen chloride): -125.5
CC(C)(CC(F)(F)F)c1ccccc1CC1CCC1C(F)F + C (methane) ⇌ CCC(C)(C)c1ccccc1CC1CCC1C(F)F + FC(F)F (fluoroform): 41.0
CC(C)(CC(F)(F)F)c1ccccc1CC1CCC1C(F)F + ClCl (chlorine) ⇌ CC(C)(CC(F)(F)F)c1ccccc1C(Cl)C1CCC1C(F)F + Cl (hydrogen chloride): -122.3
CC(C)(CC(F)(F)F)c1ccccc1CC1CCC1C(F)F + ClCl (chlorine) ⇌ CC(C)(CC(F)(F)F)c1c(Cl)cccc1CC1CCC1C(F)F + Cl (hydrogen chloride): -68.9
CC(C)(CC(F)(F)F)c1ccccc1CC1CCC1C(F)F + [H][H] (hydrogen) ⇌ CC(C)(CC(F)(F)F)c1ccccc1CCCCCC(F)F: -123.2
CC(C)(CC(F)(F)F)c1ccccc1CC1CCC1C(F)F + [H][H] (hydrogen) ⇌ CCC(Cc1ccccc1C(C)(C)CC(F)(F)F)CC(F)F: -122.5
CC(C)(CC(F)F)OC12CCCC1CCC(NN)C2 + ClCl (chlorine) ⇌ CC(C)(CC(F)F)OC12CC(Cl)CC1CCC(NN)C2 + Cl (hydrogen chloride): -122.1
CC(C)(CC(F)F)OC12CCCC1CCC(NN)C2 + ClCl (chlorine) ⇌ CC(C)(CC(F)F)OC12CC(NN)CCC1CCC2Cl + Cl (hydrogen chloride): -120.2
CC(C)(CC(F)F)OC12CCCC1CCC(NN)C2 + C (methane) ⇌ CC(C)(C)OC12CCCC1CCC(NN)C2 + CC(F)F: 9.4
CC(C)(CC(F)F)c1ccccc1 + ClCl (chlorine) ⇌ CC(C)(CC(F)F)c1ccc(Cl)cc1 + Cl (hydrogen chloride): -122.6
CC(C)(CC(F)F)c1ccccc1 + ClCl (chlorine) ⇌ CC(C)(CC(F)F)c1ccccc1Cl + Cl (hydrogen chloride): -109.9
CC(C)(CC(F)F)c1ccccc1 + ClCl (chlorine) ⇌ CC(CCl)(CC(F)F)c1ccccc1 + Cl (hydrogen chloride): -115.4
CC(C)(CC(F)F)c1ccccc1 + C (methane) ⇌ CCC(C)(C)c1ccccc1 + FCF: 37.2
CC(C)(CC(F)F)c1ccccc1 + O[N+](=O)[O-] (nitric acid) ⇌ CC(C)(CC(F)F)c1ccc([N+](=O)[O-])cc1 + O (water): -126.9
CC(C)(CC(F)F)c1ccccc1 + ClCl (chlorine) ⇌ CC(C)(c1ccccc1)C(Cl)C(F)F + Cl (hydrogen chloride): -109.1
CC(C)(CC(F)F)c1ccccc1 + O[N+](=O)[O-] (nitric acid) ⇌ CC(C)(CC(F)F)c1ccccc1[N+](=O)[O-] + O (water): -100.1